Calculated proton affinities (gas phase, 298.15 K, ±0.02 eV):

CC#CC=NC(=O)Cc1cccs1

| ion formed | atom | proton affinity (eV) |
| --- | --- | --- |
| CC#CC=[NH+]C(=O)Cc1cccs1 | N | 9.597 |
| CC#CC=NC(=[OH+])Cc1cccs1 | O | 9.165 |

CC#CC=NC(C)=O

| ion formed | atom | proton affinity (eV) |
| --- | --- | --- |
| CC#CC=[NH+]C(C)=O | N | 9.472 |
| CC#CC=NC(C)=[OH+] | O | 8.998 |

CC(=O)C=NC(C)=O

| ion formed | atom | proton affinity (eV) |
| --- | --- | --- |
| CC(=O)C=[NH+]C(C)=O | N | 8.959 |
| CC(=O)C=NC(C)=[OH+] | O | 8.874 |
| CC(=O)N=CC(C)=[OH+] | O | 8.359 |

CC(=O)CC(=O)N=C[SiH3]

| ion formed | atom | proton affinity (eV) |
| --- | --- | --- |
| CC(=O)CC(=O)[NH+]=C[SiH3] | N | 9.485 |
| CC(=O)CC(=[OH+])N=C[SiH3] | O | 9.221 |

CC(=O)N=CC#N

| ion formed | atom | proton affinity (eV) |
| --- | --- | --- |
| CC(=O)[NH+]=CC#N | N | 8.363 |
| CC(=[OH+])N=CC#N | O | 8.156 |
| CC(=O)N=CC#[NH+] | N | 7.722 |

CC(=O)N=CC(C)(C)C

| ion formed | atom | proton affinity (eV) |
| --- | --- | --- |
| CC(=O)[NH+]=CC(C)(C)C | N | 9.500 |
| CC(=[OH+])N=CC(C)(C)C | O | 9.111 |

CC(=O)N=CC1CC1

| ion formed | atom | proton affinity (eV) |
| --- | --- | --- |
| CC(=O)[NH+]=CC1CC1 | N | 9.620 |
| CC(=[OH+])N=CC1CC1 | O | 9.123 |

CC(=O)N=CC1CO1

| ion formed | atom | proton affinity (eV) |
| --- | --- | --- |
| CC(=O)[NH+]=CC1CO1 | N | 9.264 |
| CC(=[OH+])N=CC1CO1 | O | 8.936 |

CC(=O)N=CCC#N

| ion formed | atom | proton affinity (eV) |
| --- | --- | --- |
| CC(=O)[NH+]=CCC#N | N | 8.940 |
| CC(=[OH+])N=CCC#N | O | 8.440 |
| CC(=O)N=CCC#[NH+] | N | 8.173 |

CC(=O)N=CCCO

| ion formed | atom | proton affinity (eV) |
| --- | --- | --- |
| CC(=O)[NH+]=CCCO | N | 9.541 |
| CC(=[OH+])N=CCCO | O | 9.266 |

CC(=O)N=CCCl

| ion formed | atom | proton affinity (eV) |
| --- | --- | --- |
| CC(=O)[NH+]=CCCl | N | 9.167 |
| CC(=[OH+])N=CCCl | O | 8.855 |

CC(=O)N=CCN

| ion formed | atom | proton affinity (eV) |
| --- | --- | --- |
| CC(=O)[NH+]=CCN | N | 9.606 |
| CC(=O)N=CC[NH3+] | N | 9.426 |